Conformers, computed (gas phase, atoms numbered as in the SMILES, hydrogens last, machine-learned potential, ±0.1 kcal/mol)

**CS(=O)(=O)[C@H]1CCN(F)C1**

conformer: shape; ΔE (kcal/mol)
1: C1-S2-C5-C6 70°; 0.00
2: C1-S2-C5-C6 -55°; 2.28
3: C1-S2-C5-C6 -176°; 2.86
4: C1-S2-C5-C6 -56°; 4.31

**CS(=O)(=O)N1CC[C@H](C(N)=O)C1**

conformer: shape | ΔE (kcal/mol)
1: C1-S2-N5-C6 71°; C7-C8-C9-N10 93°; C8-C9-N10-H21 5° | 0.00
2: C1-S2-N5-C6 -141°; C7-C8-C9-N10 -107°; C8-C9-N10-H21 8°; hydrogen bond N10-H···O4 2.02 Å | 0.10
3: C1-S2-N5-C6 -74°; C7-C8-C9-N10 -85°; C8-C9-N10-H21 179° | 1.31
4: C1-S2-N5-C6 -80°; C7-C8-C9-N10 -47°; C8-C9-N10-H21 -5°; hydrogen bond N10-H···O3 2.09 Å | 1.61
5: C1-S2-N5-C6 74°; C7-C8-C9-N10 127°; C8-C9-N10-H21 178° | 1.61

**CS(=O)(=O)N1CC[C@H](C2CC2)C1**

1: C1-S2-N5-C6 73°; C7-C8-C9-C10 87° | 0.00
2: C1-S2-N5-C6 -72°; C7-C8-C9-C10 88° | 0.32
3: C1-S2-N5-C6 141°; C7-C8-C9-C10 89° | 0.57
4: C1-S2-N5-C6 -72°; C7-C8-C9-C10 -91° | 0.95
5: C1-S2-N5-C6 72°; C7-C8-C9-C10 -44° | 1.16

**CS(=O)(=O)N1CC[C@H](CO)C1**

1: C1-S2-N5-C6 -71°; C7-C8-C9-O10 -47°; C8-C9-O10-H22 -54° | 0.00
2: C1-S2-N5-C6 -74°; C7-C8-C9-O10 -179°; C8-C9-O10-H22 178° | 0.27

**CS(=O)(=O)N1CC[C@H](S)C1**

1: C1-S2-N5-C6 74°; C7-C8-S9-H19 59° | 0.00
2: C1-S2-N5-C6 73°; C7-C8-S9-H19 -175° | 0.06
3: C1-S2-N5-C6 -74°; C7-C8-S9-H19 -60° | 0.94
4: C1-S2-N5-C6 74°; C7-C8-S9-H19 -57° | 0.97
5: C1-S2-N5-C6 72°; C7-C8-S9-H19 70° | 1.39

**CS(=O)(=O)N1CC[C@H](c2ccccc2)C1**

1: C1-S2-N5-C6 74°; C7-C8-C9-C10 -177° | 0.00
2: C1-S2-N5-C6 -71°; C7-C8-C9-C10 -90° | 0.08
3: C1-S2-N5-C6 -73°; C7-C8-C9-C10 -58° | 0.12
4: C1-S2-N5-C6 71°; C7-C8-C9-C10 -56° | 0.22
5: C1-S2-N5-C6 74°; C7-C8-C9-C10 5° | 0.77